## Calculated binding of pairs of molecules (isolated molecules, best geometry found, against the relaxed molecules far apart, ±0.1 kcal/mol)

pair	binding energy (kcal/mol)	closest contact
CO/C=N/N with benzene, c1ccccc1	3.8	H···C 2.85 Å
O=[N+]([O-])CS with phenol, Oc1ccccc1	8.5	O···H 2.08 Å
hydroxylamine, NO with hydrogen peroxide, OO	8.8	N···H 1.85 Å